## Tautomeric equilibria, calculated (gas phase, 298.15 K, from a machine-learned potential, ±0.5 kcal/mol)

| tautomer A | tautomer B | ΔH (A to B) (kcal/mol) | ΔG (A to B) (kcal/mol) | B at equilibrium (%) |
| --- | --- | --- | --- | --- |
| C#CC1CCCC(C=O)N1 | C#CC1CCCC(=CO)N1 | 5.8 | 5.3 | <1 |
| COC(=O)c1nc(SC)c[nH]1 | COC(O)=C1N=CC(SC)=N1 | 22.4 | 22.7 | <1 |
| COC(=O)c1nc(SC)c[nH]1 | COC(=O)c1ncc(SC)[nH]1 | 1.3 | 1.5 | 7 |
| COC(=O)c1nc(SC)c[nH]1 | COC(=O)C1N=CC(SC)=N1 | 16.6 | 16.7 | <1 |
| CC(=O)Oc1cccc(C=CCS)c1 | C=C(O)Oc1cccc(C=CCS)c1 | 25.4 | 25.8 | <1 |